Conformers (computed, gas phase, atoms numbered as in the SMILES, hydrogens last, from a machine-learned potential, ±0.4 kJ/mol):

**O=C(C1CC1)[C@H]1C[C@@H]1S(=O)(=O)Nc1ccccc1**

{"conformer": "1", "shape": "O1-C2-C3-C4 -33°; O1-C2-C6-C7 -29°; C7-C8-S9-O10 -161°; C8-S9-N12-C13 55°; S9-N12-C13-C14 58°", "relative_energy_kj_per_mol": 0.0}
{"conformer": "2", "shape": "O1-C2-C3-C4 -31°; O1-C2-C6-C7 -34°; C7-C8-S9-O10 -36°; C8-S9-N12-C13 80°; S9-N12-C13-C14 75°", "relative_energy_kj_per_mol": 1.8}
{"conformer": "3", "shape": "O1-C2-C3-C4 147°; O1-C2-C6-C7 -31°; C7-C8-S9-O10 -33°; C8-S9-N12-C13 -59°; S9-N12-C13-C14 -65°", "relative_energy_kj_per_mol": 2.0}
{"conformer": "4", "shape": "O1-C2-C3-C4 34°; O1-C2-C6-C7 -30°; C7-C8-S9-O10 -163°; C8-S9-N12-C13 -81°; S9-N12-C13-C14 -76°", "relative_energy_kj_per_mol": 6.7}
{"conformer": "5", "shape": "O1-C2-C3-C4 27°; O1-C2-C6-C7 -39°; C7-C8-S9-O10 -33°; C8-S9-N12-C13 -94°; S9-N12-C13-C14 -112°", "relative_energy_kj_per_mol": 10.0}

**O=C(C1CC1)N(CO)[C@H]1CC[C@H]2CCS[C@@H](Cl)[C@H]2CN1**

{"conformer": "1", "shape": "O1-C2-C3-C4 20°; O1-C2-N6-C7 174°; C2-N6-C7-O8 87°; N6-C7-O8-H28 59°; C2-N6-C9-C10 96°; C11 on C12 equatorial; Cl17 on C16 equatorial; C19 on C18 axial; hydrogen bond O8-H···N20 2.26 Å", "relative_energy_kj_per_mol": 0.0}
{"conformer": "2", "shape": "O1-C2-C3-C4 -17°; O1-C2-N6-C7 2°; C2-N6-C7-O8 -68°; N6-C7-O8-H28 68°; C2-N6-C9-C10 93°; C11 on C12 equatorial; Cl17 on C16 equatorial; C19 on C18 axial; hydrogen bond O8-H···O1 2.17 Å", "relative_energy_kj_per_mol": 8.3}
{"conformer": "3", "shape": "O1-C2-C3-C4 29°; O1-C2-N6-C7 0°; C2-N6-C7-O8 71°; N6-C7-O8-H28 -70°; C2-N6-C9-C10 -51°; C11 on C12 equatorial; Cl17 on C16 equatorial; C19 on C18 axial; hydrogen bond O8-H···O1 2.26 Å", "relative_energy_kj_per_mol": 13.5}
{"conformer": "4", "shape": "O1-C2-C3-C4 -12°; O1-C2-N6-C7 1°; C2-N6-C7-O8 -67°; N6-C7-O8-H28 67°; C2-N6-C9-C10 95°; C11 on C12 axial; Cl17 on C16 axial; C19 on C18 equatorial; hydrogen bond O8-H···O1 2.16 Å", "relative_energy_kj_per_mol": 14.8}
{"conformer": "5", "shape": "O1-C2-C3-C4 27°; O1-C2-N6-C7 -3°; C2-N6-C7-O8 -71°; N6-C7-O8-H28 70°; C2-N6-C9-C10 -80°; C11 on C12 equatorial; Cl17 on C16 equatorial; C19 on C18 axial; hydrogen bond O8-H···O1 2.29 Å", "relative_energy_kj_per_mol": 16.2}

**O=C([C@H]1C[C@@H]1C(F)(F)CCC(F)F)[C@H]1SCSC[C@H]1OC(F)(F)F**

{"conformer": "1", "shape": "O1-C2-C3-C4 -46°; C4-C5-C6-F7 -40°; C5-C6-C9-C10 64°; C6-C9-C10-C11 -175°; C9-C10-C11-F12 63°; C2 on C14 axial; O20 on C19 equatorial", "relative_energy_kj_per_mol": 0.0}
{"conformer": "2", "shape": "O1-C2-C3-C4 -58°; C4-C5-C6-F7 93°; C5-C6-C9-C10 -61°; C6-C9-C10-C11 81°; C9-C10-C11-F12 169°; C2 on C14 equatorial; O20 on C19 axial", "relative_energy_kj_per_mol": 22.5}
{"conformer": "3", "shape": "O1-C2-C3-C4 -37°; C4-C5-C6-F7 -37°; C5-C6-C9-C10 60°; C6-C9-C10-C11 175°; C9-C10-C11-F12 58°; C2 on C14 equatorial; O20 on C19 axial", "relative_energy_kj_per_mol": 23.6}
{"conformer": "4", "shape": "O1-C2-C3-C4 -36°; C4-C5-C6-F7 -27°; C5-C6-C9-C10 -62°; C6-C9-C10-C11 112°; C9-C10-C11-F12 -60°; C2 on C14 equatorial; O20 on C19 axial", "relative_energy_kj_per_mol": 33.0}
{"conformer": "5", "shape": "O1-C2-C3-C4 -21°; C4-C5-C6-F7 82°; C5-C6-C9-C10 177°; C6-C9-C10-C11 180°; C9-C10-C11-F12 59°", "relative_energy_kj_per_mol": 39.3}